**Tautomers, calculated (isolated molecules, 298.15 K, ±1.9 to 4 kJ/mol)**

| tautomer A | tautomer B | ΔH (A to B) (kJ/mol) | ΔG (A to B) (kJ/mol) |
| --- | --- | --- | --- |
| CCc1ccc[nH]c1=NO | CCc1cccnc1NO | -8.9 | -7.2 |
| CC=C1C=CNC(OCc2noc(=O)[nH]2)=N1 | CCc1ccnc(OCc2noc(O)n2)n1 | -16.2 | -13.8 |
| CC=C1C=CNC(OCc2nc(=O)o[nH]2)=N1 | CCc1ccnc(OCc2noc(O)n2)n1 | -70.2 | -68.2 |
| CC=C1C=CNC(OCc2noc(O)n2)=N1 | CCc1ccnc(OCc2noc(O)n2)n1 | -70.2 | -65.1 |
| CCc1ccnc(OCc2nc(=O)o[nH]2)n1 | CCc1ccnc(OCc2noc(O)n2)n1 | -9.2 | -6.8 |
| CCc1ccncc1C=CN=c1[nH]nnn1C(C)(C)C(C)C | CCc1ccncc1C=CNc1nnnn1C(C)(C)C(C)C | -37.3 | -38.7 |
| CCc1ccncc1C=CN=c1nn[nH]n1C(C)(C)C(C)C | CCc1ccncc1C=CNc1nnnn1C(C)(C)C(C)C | -110.1 | -112.3 |
| CCc1ccncc1CC=Nc1nnnn1C(C)(C)C(C)C | CCc1ccncc1C=CNc1nnnn1C(C)(C)C(C)C | 0.6 | -3.7 |
| CCc1ccnnc1CN=O | CCc1ccnnc1C=NO | -69.9 | -68.2 |
| CCC1=CC=NNC1=C=NO | CCc1ccnnc1C=NO | -139.0 | -134.1 |
| CCC1=CC=NNC1=CN=O | CCc1ccnnc1C=NO | -61.3 | -63.2 |